Calculated conformers of CS[C@H]1CCC[C@H](NC(C)=O)[C@@H]2[C@H]1C[C@@H]2C(O)(O)[C@H](O)CO (gas phase, atoms numbered as in the SMILES, hydrogens last, ±0.4 kJ/mol):

conformer: shape, energy above the lowest (kJ/mol)
- 1: C1-S2-C3-C4 -180°; C6-C7-N8-C9 107°; C7-N8-C9-C10 -168°; C14-C15-C16-O17 -44°; C15-C16-O17-H43 -90°; hydrogen bond O17-H···O11 1.83 Å; hydrogen bond O20-H···O22 2.09 Å; hydrogen bond O22-H···O17 1.99 Å, 0.00
- 2: C1-S2-C3-C4 74°; C6-C7-N8-C9 121°; C7-N8-C9-C10 -175°; C14-C15-C16-O17 -57°; C15-C16-O17-H43 163°; hydrogen bond O17-H···O20 2.22 Å; hydrogen bond O18-H···O11 1.75 Å; hydrogen bond O20-H···O18 2.15 Å; hydrogen bond O22-H···O20 2.23 Å, 0.41
- 3: C1-S2-C3-C4 72°; C6-C7-N8-C9 74°; C7-N8-C9-C10 168°; C14-C15-C16-O17 -53°; C15-C16-O17-H43 178°; hydrogen bond N8-H···O18 2.14 Å; hydrogen bond O17-H···O22 1.98 Å; hydrogen bond O18-H···O22 2.18 Å; hydrogen bond O20-H···O17 2.10 Å, 13.42
- 4: C1-S2-C3-C4 54°; C6-C7-N8-C9 -56°; C7-N8-C9-C10 -178°; C14-C15-C16-O17 -72°; C15-C16-O17-H43 58°; hydrogen bond O18-H···O22 2.01 Å; hydrogen bond O20-H···O18 2.11 Å, 14.26
- 5: C1-S2-C3-C4 -50°; C6-C7-N8-C9 119°; C7-N8-C9-C10 175°; C14-C15-C16-O17 -164°; C15-C16-O17-H43 -174°; hydrogen bond O17-H···O22 1.98 Å; hydrogen bond O20-H···O11 1.75 Å; hydrogen bond O22-H···O18 2.09 Å, 14.54